Geometry, calculated (isolated molecules, Å, at the energy minimum)

35
C10H18F3NO3
C 0.05 -2.85 -1.89
H 0.83 1.23 2.99
H 1.62 -3.34 0.31
H -0.18 -0.57 1.19
C 0.28 0.03 -1.22
F 2.29 0.98 -2.11
N -0.78 0.21 0.93
H -1.40 0.32 2.89
C 2.18 -3.03 -0.57
H 0.31 -3.79 -2.37
C 1.33 -2.15 -1.46
C 0.67 2.60 1.36
O 1.06 -0.98 -0.66
H -0.57 -3.05 -1.02
H -0.52 -2.26 -2.61
H 2.50 -3.92 -1.12
H 3.07 -2.49 -0.24
C -1.10 1.02 2.10
F 0.42 1.93 -2.62
C -3.38 1.22 1.54
O -2.16 1.89 1.81
H -0.05 3.32 0.95
H -0.27 2.59 3.30
C 1.00 0.76 -2.35
C 0.07 1.88 2.55
C -0.12 0.98 -0.10
H -3.67 0.59 2.38
H -0.65 -0.36 -1.65
H -0.84 1.70 -0.48
H 1.58 3.13 1.62
H -3.30 0.60 0.65
F 0.94 0.03 -3.49
O 1.03 1.67 0.35
H -4.13 1.99 1.39
H 1.91 -1.85 -2.34

Structure: CO[C@@H]1CCO[C@@H]([C@H](OC(C)C)C(F)(F)F)N1

21
C6H12O3
C 0.77 0.98 0.43
H 1.44 0.35 2.40
H 1.47 -2.73 -0.14
O -1.28 0.07 -0.55
C -2.11 1.21 -0.65
C 0.87 -1.84 0.07
H 0.16 1.06 -1.64
C 0.79 -0.94 -1.15
H -2.03 1.66 -1.64
H 1.79 1.28 0.17
C 0.10 0.37 -0.80
O -0.43 -0.30 2.10
H -3.13 0.87 -0.49
C 0.84 -0.03 1.57
O 1.51 -1.19 1.16
H -1.04 -0.35 1.36
H -1.88 1.96 0.11
H -0.12 -2.18 0.37
H 1.80 -0.71 -1.50
H 0.24 1.88 0.77
H 0.25 -1.43 -1.95

Structure: CO[C@@H]1CCO[C@H](O)C1

44
C13H21ClN4O5
H 2.51 0.34 0.85
H -1.26 0.18 1.80
O -0.30 -4.32 -1.91
H -2.78 -4.09 -1.51
H 0.66 -4.66 2.14
H -2.47 -3.42 0.12
H 1.57 2.59 0.22
H 1.07 0.04 1.82
N 0.90 0.43 -4.13
O 0.83 0.17 -0.24
C 0.19 -2.58 -0.40
C -1.19 2.03 0.66
C 1.31 2.10 1.15
Cl 0.87 3.05 -4.62
H 0.24 5.63 2.60
C -0.09 2.54 1.57
H 0.39 4.13 3.55
H 1.47 0.18 -4.91
O -0.20 3.95 1.57
O -0.51 -1.60 0.38
H 2.04 2.42 1.91
C -0.28 0.23 -2.44
H -0.28 2.17 2.59
C 0.56 4.59 2.57
C 1.46 0.60 0.97
C -0.47 -0.30 -0.11
C -0.78 -3.49 -1.16
H 0.83 -2.10 -1.13
C 1.02 -3.41 0.56
H 1.80 -2.77 0.98
N -0.29 1.57 -2.69
O -0.99 -0.33 -1.45
N 0.14 -4.02 1.55
H -0.25 -3.30 2.15
H -2.56 -2.34 -1.26
N 0.42 -0.51 -3.27
C 0.46 1.64 -3.76
C -2.25 -3.33 -0.94
H -2.40 0.24 0.48
C -1.39 0.52 0.77
H 1.63 4.56 2.35
H -2.11 2.53 0.97
H 1.50 -4.20 -0.02
H -0.99 2.32 -0.37

Structure: CO[C@@H]1CCO[C@@](Oc2n[nH]c(Cl)n2)(O[C@@H](CN)C(C)=O)CC1

44
C13H21ClN4O5
H 3.79 2.07 2.78
C -1.10 0.47 2.09
O -0.15 -0.07 -1.30
H 1.26 2.37 1.71
O -3.45 1.06 -1.96
C 1.77 0.31 1.86
H -0.65 -1.67 -3.11
H -2.08 3.16 -2.27
O -0.92 0.63 0.68
C 1.18 1.58 2.46
H -3.35 -0.71 -3.67
C 0.01 -0.18 0.06
C -1.49 -0.24 -1.77
C 1.30 -3.92 -1.27
C 0.09 -2.54 -0.30
H 2.85 0.35 1.96
H 2.08 -0.62 -0.07
H 1.45 -0.57 2.43
H 1.67 1.09 -0.14
H -0.86 -0.56 2.37
H -0.61 2.22 -2.68
H -2.95 -2.15 -3.06
N 0.01 -4.20 -1.53
C -1.43 2.34 -1.97
H -2.16 0.63 2.27
N 1.40 -2.87 -0.49
N -2.63 -1.42 -3.68
C 3.08 2.68 3.33
O 1.89 1.99 3.62
C 1.46 0.15 0.38
H 2.88 3.59 2.75
H -0.37 -4.95 -2.09
H -0.99 2.55 -1.00
H -2.05 -0.91 -1.12
N -0.79 -3.30 -0.91
H -0.28 1.12 3.94
H 3.53 2.96 4.28
C -1.39 -0.87 -3.17
H -0.74 2.44 2.88
C -2.24 1.07 -1.88
H -1.01 -0.13 -3.88
C -0.28 1.45 2.90
Cl 2.57 -4.84 -1.90
O -0.32 -1.54 0.49

Structure: CO[C@@H]1CCO[C@@](Oc2n[nH]c(Cl)n2)(O[C@H](CN)C(C)=O)CC1